One bond to hydrogen stretched or pressed, calculated positions (Å) and forces (eV/Å, ±0.009). Atoms in the order of the SMILES, hydrogens last

molecule,bond,relaxed length (Å),length (Å),"force on H, away from its neighbour (eV/Å)",energy above the relaxed shape (eV)
C#CC/C=C/C(C)(C)C,C9–H23,1.091,1.004,3.662,0.146

## C#CC/C=C/C(C)(C)C

atom x y z Fx Fy Fz
C1 1.435 -3.707 -0.023 -0.016 -0.064 0.036
C2 1.678 -2.695 -0.630 0.019 0.076 -0.045
C3 1.969 -1.463 -1.360 -0.015 -0.010 0.039
C4 1.116 -0.284 -0.969 0.000 0.004 -0.012
C5 0.159 -0.301 -0.043 0.005 -0.020 -0.039
C6 -0.712 0.854 0.373 0.048 -0.047 -0.014
C7 -0.399 2.134 -0.393 0.012 -0.017 0.017
C8 -2.174 0.465 0.131 0.003 -0.028 -0.009
C9 -0.505 1.097 1.871 2.115 -2.490 -1.088
H10 1.226 -4.602 0.508 0.002 0.006 -0.005
H11 3.021 -1.210 -1.215 0.012 0.004 0.003
H12 1.853 -1.652 -2.429 -0.006 -0.007 -0.018
H13 1.334 0.628 -1.512 0.003 -0.013 0.005
H14 -0.032 -1.234 0.481 0.001 0.010 -0.001
H15 -0.554 2.003 -1.464 -0.003 0.003 0.002
H16 -1.055 2.936 -0.054 -0.002 0.008 -0.003
H17 0.631 2.451 -0.230 -0.002 0.004 -0.003
H18 -2.428 -0.446 0.675 0.005 0.005 -0.006
H19 -2.357 0.289 -0.929 0.001 0.010 0.020
H20 -2.840 1.259 0.470 -0.017 0.010 0.004
H21 -0.722 0.195 2.444 0.046 -0.049 -0.023
H22 0.526 1.389 2.076 0.019 -0.062 -0.022
H23 -1.113 1.828 2.194 -2.225 2.665 1.165